Bond dissociation enthalpies of O=C(O)CNS(=O)(=O)CS (computed, isolated molecules, 298.15 K, machine-learned potential, ±2 kJ/mol)

bond: radicals formed | bond dissociation enthalpy (kJ/mol)
- C-S: O=C(O)CN[S](=O)=O + [CH2]S | 286
- N-S: [NH]CC(=O)O + O=[S](=O)CS | 317
- C-S: [CH2]S(=O)(=O)NCC(=O)O + [SH] (sulfanyl radical) | 321
- C-N: [CH2]C(=O)O + [NH]S(=O)(=O)CS | 360
- C-H: O=C(O)[CH]NS(=O)(=O)CS + [H] (hydrogen atom) | 361
- C-C: O=[C]O + [CH2]NS(=O)(=O)CS | 365
- S-H: O=C(O)CNS(=O)(=O)C[S] + [H] (hydrogen atom) | 370
- C-H: O=C(O)CNS(=O)(=O)[CH]S + [H] (hydrogen atom) | 393
- N-H: O=C(O)C[N]S(=O)(=O)CS + [H] (hydrogen atom) | 444
- C-O: O=[C]CNS(=O)(=O)CS + [OH] (hydroxyl radical) | 461
- O-H: [O]C(=O)CNS(=O)(=O)CS + [H] (hydrogen atom) | 468